# Geometry and vibrations (calculated, isolated molecules, Å, at the energy minimum)

## C#CC[C@@H](CO)CCC(C)=O, C9H14O2

Frequencies (harmonic, cm-1): 36, 42, 65, 101, 114, 145, 154, 222, 263, 300, 306, 342, 362, 429, 451, 473, 534, 624, 644, 659, 667, 750, 785, 840, 904, 907, 949, 963, 988, 1024, 1062, 1070, 1137, 1144, 1191, 1212, 1222, 1238, 1292, 1317, 1354, 1370, 1387, 1400, 1413, 1419, 1443, 1464, 1474, 1479, 1484, 1486, 1522, 1770, 2165, 3006, 3028, 3042, 3043, 3048, 3065, 3077, 3085, 3086, 3097, 3113, 3163, 3457, 3796
Zero-point energy: 133.9 kcal/mol
Entropy at 298.15 K (vibrations below 60 cm^-1 counted as 60): 468.2 J/(mol K)
Rotational constants (GHz): 2.229, 0.577, 0.534

25
C#CC[C@@H](CO)CCC(C)=O
C 1.585 2.248 -2.864
C 0.635 1.549 -2.610
C -0.503 0.683 -2.292
C -0.363 -0.075 -0.963
C 0.874 -0.972 -0.944
O 2.083 -0.289 -0.661
C -0.411 0.896 0.217
C -0.152 0.254 1.570
C -1.176 -0.780 1.982
C -0.834 -1.606 3.196
O -2.217 -0.935 1.379
H 2.411 2.874 -3.097
H -0.630 -0.033 -3.106
H -1.407 1.295 -2.264
H -1.230 -0.736 -0.897
H 0.946 -1.512 -1.894
H 0.771 -1.722 -0.160
H 2.189 0.402 -1.321
H -1.392 1.374 0.227
H 0.332 1.680 0.064
H 0.842 -0.195 1.606
H -0.154 1.018 2.354
H -1.674 -2.237 3.467
H 0.037 -2.225 2.978
H -0.564 -0.958 4.030

## CC(=O)OCCCCCC(C)(C)C, C11H22O2

Frequencies (harmonic, cm-1): 17, 33, 35, 54, 79, 94, 101, 141, 161, 196, 235, 246, 260, 275, 280, 334, 336, 356, 410, 417, 449, 473, 537, 608, 647, 737, 761, 770, 861, 903, 940, 943, 951, 954, 959, 972, 1018, 1030, 1044, 1071, 1074, 1082, 1106, 1119, 1126, 1192, 1227, 1262, 1269, 1288, 1294, 1299, 1317, 1337, 1352, 1354, 1398, 1401, 1402, 1405, 1418, 1429, 1430, 1480, 1481, 1484, 1487, 1488, 1493, 1494, 1497, 1514, 1514, 1515, 1517, 1525, 1798, 3001, 3016, 3020, 3023, 3026, 3029, 3034, 3038, 3055, 3059, 3066, 3074, 3089, 3095, 3096, 3099, 3102, 3107, 3110, 3110, 3141, 3181
Zero-point energy: 198.9 kcal/mol
Entropy at 298.15 K (vibrations below 60 cm^-1 counted as 60): 544.3 J/(mol K)
Rotational constants (GHz): 1.954, 0.214, 0.205

35
CC(=O)OCCCCCC(C)(C)C
C 0.206 1.542 5.378
C -1.048 1.075 4.700
O -2.169 1.258 5.099
O -0.765 0.411 3.566
C -1.911 -0.078 2.847
C -1.412 -0.783 1.609
C -0.693 0.136 0.633
C -0.254 -0.589 -0.632
C 0.463 0.339 -1.604
C 0.953 -0.287 -2.917
C 1.640 0.806 -3.733
C 1.958 -1.404 -2.644
C -0.218 -0.842 -3.726
H 0.771 2.182 4.705
H -0.055 2.084 6.280
H 0.830 0.685 5.623
H -2.473 -0.745 3.499
H -2.552 0.767 2.597
H -2.278 -1.236 1.118
H -0.753 -1.603 1.905
H -1.355 0.965 0.364
H 0.177 0.577 1.123
H 0.399 -1.421 -0.356
H -1.133 -1.028 -1.112
H -0.205 1.172 -1.850
H 1.326 0.780 -1.094
H 2.002 0.411 -4.683
H 0.948 1.623 -3.948
H 2.492 1.220 -3.192
H 2.782 -1.045 -2.025
H 1.493 -2.247 -2.134
H 2.377 -1.775 -3.580
H -0.966 -0.068 -3.909
H -0.705 -1.671 -3.213
H 0.129 -1.209 -4.693

## CC(=O)Nc1cc([N+](=O)[O-])ccc1O, C8H8N2O4

Frequencies (harmonic, cm-1): 46, 54, 64, 97, 113, 160, 229, 260, 312, 329, 347, 368, 454, 476, 534, 548, 563, 578, 627, 653, 715, 727, 761, 790, 822, 845, 854, 914, 941, 985, 1008, 1035, 1063, 1116, 1143, 1217, 1270, 1288, 1312, 1363, 1383, 1411, 1417, 1478, 1486, 1499, 1546, 1568, 1586, 1641, 1666, 1728, 3062, 3147, 3155, 3211, 3214, 3240, 3346, 3631
Zero-point energy: 102.1 kcal/mol
Entropy at 298.15 K (vibrations below 60 cm^-1 counted as 60): 466.7 J/(mol K)
Rotational constants (GHz): 1.453, 0.391, 0.315

22
CC(=O)Nc1cc([N+](=O)[O-])ccc1O
C -0.676 1.188 3.520
C -0.886 1.110 2.034
O -1.644 1.884 1.459
N -0.200 0.131 1.391
C -0.099 -0.100 -0.006
C 1.129 -0.556 -0.472
C 1.277 -0.892 -1.804
N 2.576 -1.378 -2.264
O 3.465 -1.500 -1.431
O 2.696 -1.634 -3.452
C 0.230 -0.777 -2.706
C -0.986 -0.313 -2.242
C -1.179 0.025 -0.899
O -2.407 0.409 -0.529
H -0.388 2.207 3.768
H -1.624 0.983 4.011
H 0.078 0.497 3.889
H 0.437 -0.405 1.955
H 1.972 -0.660 0.196
H 0.378 -1.043 -3.740
H -1.831 -0.208 -2.905
H -2.317 1.031 0.228